**Computed conformers (gas phase, atoms numbered as in the SMILES, hydrogens last, from a machine-learned potential, ±0.4 kJ/mol)**

NN[C@@H]1C[C@@](N)(C(N)=O)CC[C@@](C(=O)C=O)(C(F)(F)F)N1

{"conformer": "1", "shape": "H22-N1-N2-C3 -84°; N1-N2-C3-C4 -71°; C4-C5-N6-H28 -50°; C4-C5-C7-N8 -98°; C5-C7-N8-H30 5°; hydrogen bond N21-H···O14 2.08 Å", "energy_above_the_lowest_kj_per_mol": 0.00}
{"conformer": "2", "shape": "H22-N1-N2-C3 -159°; N1-N2-C3-C4 -177°; C4-C5-N6-H28 -48°; C4-C5-C7-N8 -108°; C5-C7-N8-H30 10°; hydrogen bond N21-H···O16 2.27 Å", "energy_above_the_lowest_kj_per_mol": 2.55}
{"conformer": "3", "shape": "H22-N1-N2-C3 -160°; N1-N2-C3-C4 -174°; C4-C5-N6-H28 44°; C4-C5-C7-N8 -153°; C5-C7-N8-H30 179°", "energy_above_the_lowest_kj_per_mol": 7.33}
{"conformer": "4", "shape": "H22-N1-N2-C3 137°; N1-N2-C3-C4 175°; C4-C5-N6-H28 178°; C4-C5-C7-N8 -98°; C5-C7-N8-H30 5°; hydrogen bond N6-H···N21 2.12 Å", "energy_above_the_lowest_kj_per_mol": 10.82}
{"conformer": "5", "shape": "H22-N1-N2-C3 -156°; N1-N2-C3-C4 -176°; C4-C5-N6-H28 -77°; C4-C5-C7-N8 -151°; C5-C7-N8-H30 -180°; hydrogen bond N21-H···O16 2.23 Å", "energy_above_the_lowest_kj_per_mol": 10.85}

NN[C@H]1C[C@@](N)(CO)C1

{"conformer": "1", "shape": "H10-N1-N2-C3 -158°; N1-N2-C3-C4 -174°; C4-C5-N6-H16 -64°; C4-C5-C7-O8 171°; C5-C7-O8-H20 41°; hydrogen bond O8-H···N6 2.23 Å", "energy_above_the_lowest_kj_per_mol": 0.00}
{"conformer": "2", "shape": "H10-N1-N2-C3 30°; N1-N2-C3-C4 -169°; C4-C5-N6-H16 69°; C4-C5-C7-O8 172°; C5-C7-O8-H20 179°", "energy_above_the_lowest_kj_per_mol": 2.30}
{"conformer": "3", "shape": "H10-N1-N2-C3 -85°; N1-N2-C3-C4 78°; C4-C5-N6-H16 78°; C4-C5-C7-O8 -70°; C5-C7-O8-H20 178°", "energy_above_the_lowest_kj_per_mol": 2.69}
{"conformer": "4", "shape": "H10-N1-N2-C3 31°; N1-N2-C3-C4 80°; C4-C5-N6-H16 74°; C4-C5-C7-O8 56°; C5-C7-O8-H20 -64°", "energy_above_the_lowest_kj_per_mol": 5.44}
{"conformer": "5", "shape": "H10-N1-N2-C3 159°; N1-N2-C3-C4 -176°; C4-C5-N6-H16 -176°; C4-C5-C7-O8 172°; C5-C7-O8-H20 -69°", "energy_above_the_lowest_kj_per_mol": 5.76}

NN[C@H]1C[C@](N)(CO)C1

{"conformer": "1", "shape": "H10-N1-N2-C3 32°; N1-N2-C3-C4 77°; C4-C5-N6-H16 165°; C4-C5-C7-O8 69°; C5-C7-O8-H20 40°; hydrogen bond O8-H···N6 2.24 Å", "energy_above_the_lowest_kj_per_mol": 0.00}
{"conformer": "2", "shape": "H10-N1-N2-C3 86°; N1-N2-C3-C4 63°; C4-C5-N6-H16 -59°; C4-C5-C7-O8 -168°; C5-C7-O8-H20 -40°; hydrogen bond O8-H···N6 2.24 Å", "energy_above_the_lowest_kj_per_mol": 1.11}
{"conformer": "3", "shape": "H10-N1-N2-C3 -94°; N1-N2-C3-C4 -62°; C4-C5-N6-H16 -64°; C4-C5-C7-O8 -170°; C5-C7-O8-H20 -38°; hydrogen bond O8-H···N6 2.22 Å", "energy_above_the_lowest_kj_per_mol": 4.56}
{"conformer": "4", "shape": "H10-N1-N2-C3 83°; N1-N2-C3-C4 -174°; C4-C5-N6-H16 -59°; C4-C5-C7-O8 -168°; C5-C7-O8-H20 -40°; hydrogen bond O8-H···N6 2.24 Å", "energy_above_the_lowest_kj_per_mol": 4.58}
{"conformer": "5", "shape": "H10-N1-N2-C3 -32°; N1-N2-C3-C4 180°; C4-C5-N6-H16 -75°; C4-C5-C7-O8 71°; C5-C7-O8-H20 169°", "energy_above_the_lowest_kj_per_mol": 7.61}

NN[C@@H]1C[C@](N)(NS(=O)(=O)c2cccc(Cl)c2)[C@@H]2CCN[C@@H]21

{"conformer": "1", "shape": "H23-N1-N2-C3 85°; N1-N2-C3-C4 63°; C4-C5-N6-H29 -179°; C4-C5-N7-S8 142°; C5-N7-S8-O9 38°; hydrogen bond N1-H···N21 2.29 Å", "energy_above_the_lowest_kj_per_mol": 0.00}
{"conformer": "2", "shape": "H23-N1-N2-C3 -81°; N1-N2-C3-C4 -63°; C4-C5-N6-H29 173°; C4-C5-N7-S8 71°; C5-N7-S8-O9 33°; hydrogen bond N6-H···O9 2.16 Å; hydrogen bond N7-H···N21 2.01 Å", "energy_above_the_lowest_kj_per_mol": 0.26}
{"conformer": "3", "shape": "H23-N1-N2-C3 90°; N1-N2-C3-C4 -175°; C4-C5-N6-H29 -179°; C4-C5-N7-S8 177°; C5-N7-S8-O9 -4°; hydrogen bond N6-H···O9 2.22 Å", "energy_above_the_lowest_kj_per_mol": 2.01}
{"conformer": "4", "shape": "H23-N1-N2-C3 -71°; N1-N2-C3-C4 -164°; C4-C5-N6-H29 51°; C4-C5-N7-S8 72°; C5-N7-S8-O9 -162°; hydrogen bond N1-H···N21 2.24 Å", "energy_above_the_lowest_kj_per_mol": 10.10}
{"conformer": "5", "shape": "H23-N1-N2-C3 -173°; N1-N2-C3-C4 -55°; C4-C5-N6-H29 178°; C4-C5-N7-S8 75°; C5-N7-S8-O9 -155°", "energy_above_the_lowest_kj_per_mol": 15.43}

NN[C@@H]1C[C@](N)(NS(=O)(=O)c2cccc(Cl)c2)[C@@H]2CCN[C@H]21

{"conformer": "1", "shape": "H23-N1-N2-C3 165°; N1-N2-C3-C4 -177°; C4-C5-N6-H29 -66°; C4-C5-N7-S8 55°; C5-N7-S8-O9 20°", "energy_above_the_lowest_kj_per_mol": 0.00}
{"conformer": "2", "shape": "H23-N1-N2-C3 -18°; N1-N2-C3-C4 179°; C4-C5-N6-H29 -60°; C4-C5-N7-S8 54°; C5-N7-S8-O9 21°", "energy_above_the_lowest_kj_per_mol": 0.07}
{"conformer": "3", "shape": "H23-N1-N2-C3 96°; N1-N2-C3-C4 -57°; C4-C5-N6-H29 -52°; C4-C5-N7-S8 41°; C5-N7-S8-O9 -62°", "energy_above_the_lowest_kj_per_mol": 2.61}
{"conformer": "4", "shape": "H23-N1-N2-C3 161°; N1-N2-C3-C4 -72°; C4-C5-N6-H29 177°; C4-C5-N7-S8 167°; C5-N7-S8-O9 22°", "energy_above_the_lowest_kj_per_mol": 4.31}
{"conformer": "5", "shape": "H23-N1-N2-C3 84°; N1-N2-C3-C4 -68°; C4-C5-N6-H29 178°; C4-C5-N7-S8 72°; C5-N7-S8-O9 50°", "energy_above_the_lowest_kj_per_mol": 7.19}

NN[C@@H]1C[C@@H](/N=C/[C@H]2CC[C@@H](C=O)OC2)C[C@H]1O

{"conformer": "1", "shape": "H19-N1-N2-C3 90°; N1-N2-C3-C4 -178°; C4-C5-N6-C7 -128°; N6-C7-C8-C9 8°; C10-C11-C12-O13 -65°; C7 on C8 axial; C12 on C11 equatorial; hydrogen bond N1-H···O18 2.18 Å", "energy_above_the_lowest_kj_per_mol": 0.00}
{"conformer": "2", "shape": "H19-N1-N2-C3 -88°; N1-N2-C3-C4 -166°; C4-C5-N6-C7 -125°; N6-C7-C8-C9 111°; C10-C11-C12-O13 -32°; hydrogen bond O18-H···N6 2.02 Å", "energy_above_the_lowest_kj_per_mol": 2.55}
{"conformer": "3", "shape": "H19-N1-N2-C3 85°; N1-N2-C3-C4 -72°; C4-C5-N6-C7 -125°; N6-C7-C8-C9 111°; C10-C11-C12-O13 -47°; C7 on C8 axial; C12 on C11 equatorial", "energy_above_the_lowest_kj_per_mol": 5.21}
{"conformer": "4", "shape": "H19-N1-N2-C3 82°; N1-N2-C3-C4 -172°; C4-C5-N6-C7 -122°; N6-C7-C8-C9 116°; C10-C11-C12-O13 -36°; hydrogen bond O18-H···N6 2.02 Å", "energy_above_the_lowest_kj_per_mol": 7.59}
{"conformer": "5", "shape": "H19-N1-N2-C3 83°; N1-N2-C3-C4 -179°; C4-C5-N6-C7 -128°; N6-C7-C8-C9 115°; C10-C11-C12-O13 111°", "energy_above_the_lowest_kj_per_mol": 18.50}